Conformers (computed, isolated molecules, atoms numbered as in the SMILES, hydrogens last, machine-learned potential, ±0.4 kJ/mol):

**CC(C)[C@H]1CC[C@@H](C#C[N+](=O)[O-])CN1**

{"conformer": "1", "shape": "C1-C2-C4-C5 57°; C2 on C4 axial; C8 on C7 equatorial", "delta_e_kj_per_mol": 0.00}
{"conformer": "2", "shape": "C1-C2-C4-C5 174°", "delta_e_kj_per_mol": 12.80}
{"conformer": "3", "shape": "C1-C2-C4-C5 164°; C2 on C4 axial; C8 on C7 equatorial", "delta_e_kj_per_mol": 13.83}
{"conformer": "4", "shape": "C1-C2-C4-C5 165°; C2 on C4 axial; C8 on C7 equatorial", "delta_e_kj_per_mol": 13.88}
{"conformer": "5", "shape": "C1-C2-C4-C5 -53°; C2 on C4 axial; C8 on C7 equatorial", "delta_e_kj_per_mol": 15.46}

**C(/C=C\[C@H]1CO1)=C/C=C/c1cccs1**

{"conformer": "1", "shape": "C7-C1-C2-C3 -176°; C2-C3-C4-C5 146°; C1-C7-C8-C9 179°; C8-C9-C10-C11 180°", "delta_e_kj_per_mol": 0.00}
{"conformer": "2", "shape": "C7-C1-C2-C3 -178°; C2-C3-C4-C5 148°; C1-C7-C8-C9 178°; C8-C9-C10-C11 -14°", "delta_e_kj_per_mol": 5.05}
{"conformer": "3", "shape": "C7-C1-C2-C3 180°; C2-C3-C4-C5 -80°; C1-C7-C8-C9 -180°; C8-C9-C10-C11 180°", "delta_e_kj_per_mol": 5.50}
{"conformer": "4", "shape": "C7-C1-C2-C3 -48°; C2-C3-C4-C5 139°; C1-C7-C8-C9 172°; C8-C9-C10-C11 1°", "delta_e_kj_per_mol": 9.07}
{"conformer": "5", "shape": "C7-C1-C2-C3 -178°; C2-C3-C4-C5 -83°; C1-C7-C8-C9 178°; C8-C9-C10-C11 -11°", "delta_e_kj_per_mol": 10.63}

**C(/C=C\c1cccs1)=C/C=C/[C@H]1CO1**

{"conformer": "1", "shape": "C9-C1-C2-C3 -168°; C2-C3-C4-C5 29°; C1-C9-C10-C11 -180°; C10-C11-C12-C13 153°", "delta_e_kj_per_mol": 0.00}
{"conformer": "2", "shape": "C9-C1-C2-C3 172°; C2-C3-C4-C5 -32°; C1-C9-C10-C11 180°; C10-C11-C12-C13 -67°", "delta_e_kj_per_mol": 1.78}
{"conformer": "3", "shape": "C9-C1-C2-C3 50°; C2-C3-C4-C5 24°; C1-C9-C10-C11 -174°; C10-C11-C12-C13 151°", "delta_e_kj_per_mol": 10.94}
{"conformer": "4", "shape": "C9-C1-C2-C3 167°; C2-C3-C4-C5 -28°; C1-C9-C10-C11 -37°; C10-C11-C12-C13 -70°", "delta_e_kj_per_mol": 12.59}

**C(=C/C=C/[C@H]1CO1)/C=C/c1cccs1**

{"conformer": "1", "shape": "C1-C2-C3-C4 180°; C3-C4-C5-C6 151°; C2-C1-C8-C9 -179°; C8-C9-C10-C11 -178°", "delta_e_kj_per_mol": 0.00}
{"conformer": "2", "shape": "C1-C2-C3-C4 179°; C3-C4-C5-C6 -68°; C2-C1-C8-C9 -179°; C8-C9-C10-C11 -179°", "delta_e_kj_per_mol": 2.17}
{"conformer": "3", "shape": "C1-C2-C3-C4 -180°; C3-C4-C5-C6 -68°; C2-C1-C8-C9 180°; C8-C9-C10-C11 2°", "delta_e_kj_per_mol": 6.31}
{"conformer": "4", "shape": "C1-C2-C3-C4 -180°; C3-C4-C5-C6 37°; C2-C1-C8-C9 -179°; C8-C9-C10-C11 2°", "delta_e_kj_per_mol": 14.56}
{"conformer": "5", "shape": "C1-C2-C3-C4 -175°; C3-C4-C5-C6 -73°; C2-C1-C8-C9 36°; C8-C9-C10-C11 -178°", "delta_e_kj_per_mol": 17.53}

**C(=C/C=C\[C@H]1CO1)/C=C\c1cccs1**

{"conformer": "1", "shape": "C1-C2-C3-C4 -177°; C3-C4-C5-C6 148°; C2-C1-C8-C9 -171°; C8-C9-C10-C11 31°", "delta_e_kj_per_mol": 0.00}
{"conformer": "2", "shape": "C1-C2-C3-C4 -178°; C3-C4-C5-C6 148°; C2-C1-C8-C9 170°; C8-C9-C10-C11 -31°", "delta_e_kj_per_mol": 0.28}
{"conformer": "3", "shape": "C1-C2-C3-C4 -47°; C3-C4-C5-C6 143°; C2-C1-C8-C9 169°; C8-C9-C10-C11 -30°", "delta_e_kj_per_mol": 4.70}
{"conformer": "4", "shape": "C1-C2-C3-C4 180°; C3-C4-C5-C6 -73°; C2-C1-C8-C9 170°; C8-C9-C10-C11 -32°", "delta_e_kj_per_mol": 5.63}
{"conformer": "5", "shape": "C1-C2-C3-C4 179°; C3-C4-C5-C6 -80°; C2-C1-C8-C9 169°; C8-C9-C10-C11 -31°", "delta_e_kj_per_mol": 5.75}

**CC#CCSCC=O**

{"conformer": "1", "shape": "C3-C4-S5-C6 -65°; C4-S5-C6-C7 -71°; S5-C6-C7-O8 103°", "delta_e_kj_per_mol": 0.00}
{"conformer": "2", "shape": "C3-C4-S5-C6 -53°; C4-S5-C6-C7 78°; S5-C6-C7-O8 -151°", "delta_e_kj_per_mol": 0.31}
{"conformer": "3", "shape": "C3-C4-S5-C6 -178°; C4-S5-C6-C7 70°; S5-C6-C7-O8 -104°", "delta_e_kj_per_mol": 4.01}
{"conformer": "4", "shape": "C3-C4-S5-C6 -53°; C4-S5-C6-C7 -64°; S5-C6-C7-O8 4°", "delta_e_kj_per_mol": 5.31}
{"conformer": "5", "shape": "C3-C4-S5-C6 57°; C4-S5-C6-C7 -99°; S5-C6-C7-O8 -130°", "delta_e_kj_per_mol": 6.83}